## Geometry, computed (gas phase, Å, at the energy minimum)

### CC(=O)CNCc1ccccc1, C10H13NO

25
CC(=O)CNCc1ccccc1
C -1.0973 -2.9960 1.4339
C -0.2444 -1.8591 1.9285
O -0.3872 -1.3682 3.0265
C 0.8338 -1.3621 0.9749
N 1.4411 -0.1004 1.3282
C 0.5236 1.0290 1.1731
C 0.2049 1.2821 -0.2784
C 1.2285 1.3560 -1.2245
C 0.9377 1.6041 -2.5595
C -0.3820 1.7803 -2.9689
C -1.4069 1.7035 -2.0349
C -1.1116 1.4524 -0.6971
H -0.4857 -3.7525 0.9429
H -1.7941 -2.6115 0.6876
H -1.6540 -3.4341 2.2562
H 1.5992 -2.1437 0.9382
H 0.4194 -1.2987 -0.0340
H 1.7299 -0.1431 2.2973
H -0.4122 0.8935 1.7271
H 1.0213 1.9049 1.5918
H 2.2499 1.2055 -0.9028
H 1.7395 1.6624 -3.2824
H -0.6070 1.9736 -4.0083
H -2.4344 1.8336 -2.3446
H -1.9122 1.3885 0.0292

Rotational constants (GHz): 1.843, 0.506, 0.469

### C[P@](CN)[C@H]1CC[C@H]2N[C@@H](S(N)(=O)=O)N[C@@H]2C1, C9H21N4O2PS

38
C[P@](CN)[C@H]1CC[C@H]2N[C@@H](S(N)(=O)=O)N[C@@H]2C1
C 1.5964 0.9301 2.5685
P -0.1739 0.9075 2.0714
C -0.9201 0.7195 3.7639
N -0.9390 1.9384 4.5671
C -0.3471 -0.8681 1.5201
C -1.7838 -1.1160 1.0177
C -2.0807 -0.4663 -0.3411
C -1.0335 -0.9596 -1.3133
N -1.0207 -0.3840 -2.6537
C 0.3542 -0.4960 -3.1291
S 0.8535 1.1289 -3.7413
N 2.3702 0.7886 -4.2882
O 0.9182 2.0349 -2.6389
O 0.0683 1.4223 -4.9001
N 1.2045 -0.8493 -2.0014
C 0.3527 -0.5716 -0.8372
C 0.6943 -1.2668 0.4565
H 1.7652 1.7947 3.2110
H 1.8850 0.0259 3.1091
H 2.2366 1.0495 1.6963
H -0.3844 -0.0553 4.3186
H -1.9468 0.3716 3.6441
H 0.0037 2.2592 4.7445
H -1.4038 2.6812 4.0604
H -0.1775 -1.4875 2.4073
H -2.5042 -0.7652 1.7583
H -1.9349 -2.1967 0.9306
H -2.0243 0.6212 -0.2767
H -3.0879 -0.7304 -0.6668
H -1.0809 -2.0610 -1.3490
H -1.6834 -0.7900 -3.2957
H 0.4978 -1.1683 -3.9754
H 2.5198 1.2300 -5.1844
H 3.0767 1.0306 -3.6085
H 1.4070 -1.8415 -2.0465
H 0.3626 0.5120 -0.6927
H 0.6564 -2.3522 0.3096
H 1.7039 -1.0204 0.7850

Rotational constants (GHz): 0.781, 0.196, 0.182

### C[P@](CN)[C@H]1CC[C@@H]2N[C@@H](S(N)(=O)=O)N[C@H]2C1, C9H21N4O2PS

38
C[P@](CN)[C@H]1CC[C@@H]2N[C@@H](S(N)(=O)=O)N[C@H]2C1
C 3.1047 -0.9069 -2.1430
P 1.4550 -0.2518 -2.6351
C 1.9889 1.3339 -3.4216
N 2.7788 2.2125 -2.5606
C 0.8523 0.3558 -0.9949
C -0.3824 1.2497 -1.1864
C -1.0204 1.6917 0.1377
C -1.3012 0.4478 0.9469
N -1.7878 0.6301 2.3128
C -1.4714 -0.5958 3.0131
S -2.8841 -1.7150 3.2047
N -3.2068 -2.1557 1.6538
O -2.4228 -2.8287 3.9751
O -4.0177 -0.9486 3.6334
N -0.4540 -1.2703 2.2206
C -0.0136 -0.2963 1.2179
C 0.5673 -0.8396 -0.0682
H 2.9896 -1.8925 -1.6954
H 3.6205 -0.2620 -1.4293
H 3.7213 -1.0227 -3.0348
H 2.4909 1.0472 -4.3542
H 1.0794 1.8607 -3.7125
H 2.9704 3.0858 -3.0343
H 3.6771 1.7933 -2.3606
H 1.6454 0.9644 -0.5500
H -0.0979 2.1308 -1.7621
H -1.1285 0.7063 -1.7758
H -0.3445 2.3448 0.6938
H -1.9358 2.2525 -0.0589
H -1.9582 -0.2135 0.3689
H -2.7701 0.8614 2.3872
H -1.1834 -0.4121 4.0528
H -2.6875 -2.9767 1.3775
H -4.2048 -2.2601 1.5331
H 0.2948 -1.6147 2.8024
H 0.6982 0.4191 1.6517
H 1.4855 -1.3984 0.1242
H -0.1473 -1.5267 -0.5299

Rotational constants (GHz): 1.054, 0.162, 0.153

### CNC(=O)CC(=O)O, C4H7NO3

15
CNC(=O)CC(=O)O
C 1.2327 0.0093 -2.1965
N 0.4869 -0.1911 -0.9730
C 0.7717 0.5265 0.1277
O 1.6830 1.3348 0.1939
C -0.0646 0.2628 1.3739
C -1.4156 -0.3795 1.2322
O -1.8078 -1.0586 0.3139
O -2.1787 -0.1319 2.3086
H 2.2808 0.1599 -1.9547
H 0.8810 0.8844 -2.7429
H 1.1261 -0.8708 -2.8240
H -0.3401 -0.7658 -0.9564
H 0.5249 -0.3861 2.0260
H -0.1683 1.2056 1.9037
H -3.0120 -0.5995 2.1677

Rotational constants (GHz): 4.155, 1.259, 0.986

### C[C@]12C[C@H]1C[C@@H](B(O)OC=O)N2, C7H12BNO3

24
C[C@]12C[C@H]1C[C@@H](B(O)OC=O)N2
C 0.7284 -1.4691 -2.7509
C 0.4509 -1.2170 -1.2980
C 0.3753 -2.3595 -0.3221
C -0.8626 -1.5585 -0.6530
C -1.2254 -0.4337 0.3014
C -0.2474 0.7063 -0.1111
B 0.1643 1.5929 1.1098
O 1.3545 1.4458 1.7132
O -0.8134 2.5048 1.5732
C -0.6382 3.2873 2.6429
O 0.3411 3.3213 3.3425
N 0.8979 0.0599 -0.7668
H 0.3242 -0.6591 -3.3577
H 0.2773 -2.4073 -3.0739
H 1.8013 -1.5248 -2.9345
H 0.8111 -2.2159 0.6579
H 0.4440 -3.3643 -0.7153
H -1.6419 -2.0391 -1.2269
H -2.2637 -0.1241 0.1923
H -1.0797 -0.7408 1.3403
H -0.7668 1.3211 -0.8527
H 1.4365 2.0315 2.4794
H -1.5168 3.9133 2.8128
H 1.6493 -0.0710 -0.1027

Rotational constants (GHz): 2.631, 0.451, 0.435

### CCCOC(=O)NCF, C5H10FNO2

19
CCCOC(=O)NCF
C -1.5580 -1.9305 1.8955
C -1.0198 -0.7195 1.1468
C 0.2859 -1.0523 0.4607
O 0.8304 0.0952 -0.2166
C 0.3273 0.3226 -1.4367
O -0.4818 -0.3717 -2.0000
N 0.8835 1.4446 -2.0041
C 1.6036 2.4216 -1.2845
F 0.7570 3.2785 -0.5867
H -0.8441 -2.2825 2.6409
H -2.4845 -1.6886 2.4117
H -1.7617 -2.7541 1.2115
H -1.7370 -0.3910 0.3952
H -0.8561 0.1117 1.8337
H 1.0506 -1.3279 1.1835
H 0.1564 -1.8587 -0.2582
H 0.4285 1.7184 -2.8571
H 2.1686 3.0369 -1.9787
H 2.2511 1.9472 -0.5567

Rotational constants (GHz): 2.953, 0.815, 0.717